## Bond dissociation enthalpy by substituent (calculated, isolated molecules, 298.15 K, ±2 kJ/mol)

| substituent | molecule | product | bond dissociation enthalpy (kJ/mol) |
| --- | --- | --- | --- |
| methoxycarbonyl | COC(=O)C(O)NC(=O)c1ccccc1 | COC(=O)C(O)N[C]=O + [c]1ccccc1 | 424 |
| amino | NC(O)NC(=O)c1ccccc1 | NC(O)N[C]=O + [c]1ccccc1 | 430 |
| hydroxy | O=C(NC(O)O)c1ccccc1 | O=[C]NC(O)O + [c]1ccccc1 | 430 |
| benzyl | O=C(NC(O)Cc1ccccc1)c1ccccc1 | O=[C]NC(O)Cc1ccccc1 + [c]1ccccc1 | 431 |
| chloro | O=C(NC(O)Cl)c1ccccc1 | O=[C]NC(O)Cl + [c]1ccccc1 | 434 |
| trifluoromethyl | O=C(NC(O)C(F)(F)F)c1ccccc1 | O=[C]NC(O)C(F)(F)F + [c]1ccccc1 | 436 |
| cyano | N#CC(O)NC(=O)c1ccccc1 | N#CC(O)N[C]=O + [c]1ccccc1 | 438 |
| carboxy | O=C(NC(O)C(=O)O)c1ccccc1 | O=[C]NC(O)C(=O)O + [c]1ccccc1 | 444 |